Enthalpies of homolysis of N#Cc1cnc2c(C(OC(F)(F)F)c3cscn3)ccnc2n1 (calculated, isolated molecules, 298.15 K, machine-learned potential, ±0.8 kcal/mol)

bond: radicals formed | enthalpy of homolysis (kcal/mol)
C-C: [C]#N + FC(F)(F)OC(c1cscn1)c1ccnc2n[c]cnc12 | 122.6
C-C: N#Cc1cnc2[c]ccnc2n1 + FC(F)(F)O[CH]c1cscn1 | 92.9
C-O: N#Cc1cnc2c([CH]c3cscn3)ccnc2n1 + [O]C(F)(F)F | 75.5
C-O: N#Cc1cnc2c(C([O])c3cscn3)ccnc2n1 + F[C](F)F | 104.4
C-F: N#Cc1cnc2c(C(O[C](F)F)c3cscn3)ccnc2n1 + fluorine atom, [F] | 127.4
C-C: N#Cc1cnc2c([CH]OC(F)(F)F)ccnc2n1 + [c]1cscn1 | 90.6
C-H: N#Cc1[c]nc2c(C(OC(F)(F)F)c3cscn3)ccnc2n1 + hydrogen atom, [H] | 108.4
C-H: N#Cc1cnc2c([C](OC(F)(F)F)c3cscn3)ccnc2n1 + hydrogen atom, [H] | 86.1
C-H: N#Cc1cnc2c(C(OC(F)(F)F)c3[c]scn3)ccnc2n1 + hydrogen atom, [H] | 119.8
C-H: N#Cc1cnc2c(C(OC(F)(F)F)c3cs[c]n3)ccnc2n1 + hydrogen atom, [H] | 112.3
C-H: N#Cc1cnc2c(C(OC(F)(F)F)c3cscn3)[c]cnc2n1 + hydrogen atom, [H] | 114.7
C-H: N#Cc1cnc2c(C(OC(F)(F)F)c3cscn3)c[c]nc2n1 + hydrogen atom, [H] | 106.9